**Calculated proton affinities (gas phase, 298.15 K, machine-learned potential, ±0.5 kcal/mol)**

**CSC1C=CC=CC=C1**

ion formed: atom | proton affinity (kcal/mol)
C[SH+]C1C=CC=CC=C1: S | 209.9

**NC1CCCCCO1**

[NH3+]C1CCCCCO1: N | 219.8